Conformers (calculated, isolated molecules, atoms numbered as in the SMILES, hydrogens last, from a machine-learned potential, ±0.4 kJ/mol)

C=C/C=C/C=C/c1cccs1

| conformer | shape | relative energy (kJ/mol) |
| --- | --- | --- |
| 1 | C1-C2-C3-C4 -180°; C3-C4-C5-C6 -180°; C5-C6-C7-C8 180° | 0.00 |
| 2 | C1-C2-C3-C4 -180°; C3-C4-C5-C6 180°; C5-C6-C7-C8 0° | 4.53 |
| 3 | C1-C2-C3-C4 -28°; C3-C4-C5-C6 178°; C5-C6-C7-C8 177° | 13.19 |
| 4 | C1-C2-C3-C4 -180°; C3-C4-C5-C6 23°; C5-C6-C7-C8 -176° | 13.82 |
| 5 | C1-C2-C3-C4 -27°; C3-C4-C5-C6 179°; C5-C6-C7-C8 -4° | 17.69 |

C=C/C=C/C=C\c1cccs1

| conformer | shape | relative energy (kJ/mol) |
| --- | --- | --- |
| 1 | C1-C2-C3-C4 -180°; C3-C4-C5-C6 175°; C5-C6-C7-C8 -33° | 0.00 |
| 2 | C1-C2-C3-C4 -180°; C3-C4-C5-C6 180°; C5-C6-C7-C8 -2° | 3.74 |
| 3 | C1-C2-C3-C4 -26°; C3-C4-C5-C6 174°; C5-C6-C7-C8 -34° | 12.63 |
| 4 | C1-C2-C3-C4 -24°; C3-C4-C5-C6 -173°; C5-C6-C7-C8 35° | 13.03 |

C=C/C=C\C=C/c1cccs1

| conformer | shape | relative energy (kJ/mol) |
| --- | --- | --- |
| 1 | C1-C2-C3-C4 -180°; C3-C4-C5-C6 180°; C5-C6-C7-C8 180° | 0.00 |
| 2 | C1-C2-C3-C4 179°; C3-C4-C5-C6 171°; C5-C6-C7-C8 -32° | 1.89 |
| 3 | C1-C2-C3-C4 -36°; C3-C4-C5-C6 167°; C5-C6-C7-C8 -29° | 12.29 |
| 4 | C1-C2-C3-C4 176°; C3-C4-C5-C6 -55°; C5-C6-C7-C8 -12° | 14.68 |

C=C/C=C/C=O

| conformer | shape | relative energy (kJ/mol) |
| --- | --- | --- |
| 1 | C1-C2-C3-C4 -180°; C3-C4-C5-O6 180° | 0.00 |
| 2 | C1-C2-C3-C4 -180°; C3-C4-C5-O6 0° | 7.65 |
| 3 | C1-C2-C3-C4 -27°; C3-C4-C5-O6 -178° | 12.37 |
| 4 | C1-C2-C3-C4 -28°; C3-C4-C5-O6 -1° | 20.66 |

C=C/C=C\C=O

| conformer | shape | relative energy (kJ/mol) |
| --- | --- | --- |
| 1 | C1-C2-C3-C4 -179°; C3-C4-C5-O6 -180° | 0.00 |
| 2 | C1-C2-C3-C4 44°; C3-C4-C5-O6 -172° | 12.07 |
| 3 | C1-C2-C3-C4 16°; C3-C4-C5-O6 -14° | 24.22 |

C=C/C=C\CF

| conformer | shape | relative energy (kJ/mol) |
| --- | --- | --- |
| 1 | C1-C2-C3-C4 177°; C3-C4-C5-F6 131° | 0.00 |
| 2 | C1-C2-C3-C4 180°; C3-C4-C5-F6 -1° | 3.96 |
| 3 | C1-C2-C3-C4 -37°; C3-C4-C5-F6 -142° | 8.22 |
| 4 | C1-C2-C3-C4 40°; C3-C4-C5-F6 -92° | 9.09 |
| 5 | C1-C2-C3-C4 40°; C3-C4-C5-F6 25° | 24.93 |